## Computed geometry (gas phase, Å, at the energy minimum)

21
C7H10O4
C -0.10 -0.04 -1.99
O -0.11 0.17 -3.32
O -0.23 -0.31 0.88
H 0.24 -2.87 0.53
H 1.94 -3.31 0.21
C -0.32 0.96 -1.12
C 1.00 -2.98 -0.24
C -0.74 2.01 1.12
O 2.15 -0.94 -0.81
H 0.65 -3.70 -0.97
H -1.60 1.01 2.83
H -1.67 2.41 0.72
O 0.09 -1.34 -1.66
H 0.11 1.37 3.00
H 0.13 -0.66 -3.74
C -0.83 1.76 2.61
H -1.08 2.67 3.14
H 0.03 2.75 0.89
C -0.40 0.76 0.33
C 1.20 -1.65 -0.87
H -0.48 1.94 -1.53

Structure: CCC(=O)/C=C(/O)OC(C)=O

21
C7H10O4
C 0.46 -1.53 -3.59
H -0.14 1.95 -1.14
H 0.26 2.05 4.24
C -0.01 -0.09 -0.05
H -0.42 -1.11 -4.05
O -0.05 -0.64 2.71
C 0.13 -0.17 -1.48
C -0.46 1.25 4.15
H 1.22 -1.97 -1.60
O -0.34 1.44 1.83
H 0.04 -0.98 0.56
H -0.51 -2.16 -1.75
H 1.32 -0.93 -3.90
O 0.08 0.83 -2.21
H -0.35 0.55 4.97
H 0.60 -2.55 -3.96
O -0.26 2.24 -0.18
C -0.26 0.53 2.85
C 0.33 -1.54 -2.08
H -1.45 1.69 4.16
C -0.19 1.14 0.51

Structure: CCC(=O)/C=C(\O)OC(C)=O